Bonds broken and formed, calculated (isolated molecules, 298.15 K, bond dissociation enthalpies in kJ/mol, machine-learned potential, ±2 kJ/mol)

O=C(C=C(O)S)Cc1ccco1 + chloromethane (CCl) -> methane (C) + O=C(C=C(O)S)Cc1cc(Cl)co1: ΔH -7.2 kJ/mol
  broken: H-C in O=C(C=C(O)S)Cc1ccco1 502.2, C-Cl in chloromethane (CCl) 349.7
  formed: H-C in methane (C) 438.0, C-Cl in O=C(C=C(O)S)Cc1cc(Cl)co1 421.1

COC(C)C + hydrogen fluoride (F) -> COC(C)CF + hydrogen ([H][H]): ΔH 91.9 kJ/mol
  broken: C-H in COC(C)C 430.0, F-H in hydrogen fluoride (F) 570.3
  formed: C-F in COC(C)CF 473.0, H-H in hydrogen ([H][H]) 435.4